# Computed bond dissociation enthalpy by substituent (isolated molecules, 298.15 K, ±0.5 kcal/mol)

substituent: molecule; product; bond dissociation enthalpy (kcal/mol)
ethyl: CCc1ccnc(Br)n1; CCc1c[c]nc(Br)n1 + [H]; 107.5
H: Brc1ncccn1; Brc1n[c]ccn1 + [H]; 107.5
aminomethyl: NCc1ccnc(Br)n1; NCc1c[c]nc(Br)n1 + [H]; 107.5
4-pyridyl: Brc1nccc(-c2ccncc2)n1; Brc1n[c]cc(-c2ccncc2)n1 + [H]; 107.9
ethynyl: C#Cc1ccnc(Br)n1; C#Cc1c[c]nc(Br)n1 + [H]; 107.9
acetyl: CC(=O)c1ccnc(Br)n1; CC(=O)c1c[c]nc(Br)n1 + [H]; 108.0
methoxycarbonyl: COC(=O)c1ccnc(Br)n1; COC(=O)c1c[c]nc(Br)n1 + [H]; 108.1
trifluoromethyl: FC(F)(F)c1ccnc(Br)n1; FC(F)(F)c1c[c]nc(Br)n1 + [H]; 108.2
fluoro: Fc1ccnc(Br)n1; Fc1c[c]nc(Br)n1 + [H]; 108.9

acetyl: CC(=O)CCCCBr; CC(=O)CCC[CH]Br + [H]; 98.4
cyano: N#CCCCCBr; N#CCCC[CH]Br + [H]; 98.4
cyclopropyl: BrCCCCC1CC1; Br[CH]CCCC1CC1 + [H]; 98.5
isopropyl: CC(C)CCCCBr; CC(C)CCC[CH]Br + [H]; 98.6
methoxy: COCCCCBr; COCCC[CH]Br + [H]; 98.7
amino: NCCCCBr; NCCC[CH]Br + [H]; 98.7
nitro: O=[N+]([O-])CCCCBr; O=[N+]([O-])CCC[CH]Br + [H]; 98.8
hydroxymethyl: OCCCCCBr; OCCCC[CH]Br + [H]; 98.8
methylsulfonyl: CS(=O)(=O)CCCCBr; CS(=O)(=O)CCC[CH]Br + [H]; 98.9
methoxycarbonyl: COC(=O)CCCCBr; COC(=O)CCC[CH]Br + [H]; 98.9
carboxy: O=C(O)CCCCBr; O=C(O)CCC[CH]Br + [H]; 98.9
dimethylamino: CN(C)CCCCBr; CN(C)CCC[CH]Br + [H]; 99.0